Calculated geometry (gas phase, Å, at the energy minimum)

25
C11H10N2O2
N 1.6932 1.3001 -1.2181
C -2.2361 -2.6271 1.7781
H 0.0175 -0.3331 2.8491
C -0.3073 2.3443 -1.1612
C 0.0659 -1.2835 0.9272
N -0.3148 1.2684 -0.3151
C -0.4701 -1.0410 2.1908
H -2.1822 -3.5933 -0.1391
C 0.9442 2.3486 -1.7083
O 0.9144 4.2171 -3.1619
C -1.6163 -1.7078 2.6157
H 1.8626 -0.1864 1.3045
C 0.9069 0.6678 -0.3796
C 1.2744 -0.5227 0.4489
H -1.1532 2.9883 -1.3087
C -0.5669 -2.2047 0.0917
H 1.9225 -1.1572 -0.1537
H -3.1210 -3.1517 2.1084
H -1.0876 0.9419 0.2396
H -0.1600 -2.3978 -0.8926
C 1.5129 3.2875 -2.6917
H -2.0176 -1.5143 3.6003
H 3.0426 2.2226 -2.5167
O 2.7845 3.0088 -3.0220
C -1.7082 -2.8750 0.5145
SMILES: O=C(O)c1c[nH]c(Cc2ccccc2)n1

29
C13H13NO2
H -1.9299 1.0932 -1.0573
H -0.2783 0.0595 5.4220
C -0.5640 0.4474 0.4347
H -1.6805 2.0633 -3.0922
C 0.6062 -0.2801 0.6927
H 0.6748 1.5273 5.1589
C -1.0253 0.5316 -0.8645
C 0.7992 -0.8128 -1.7022
H 1.3251 -1.2977 -2.5149
C -1.5619 1.2666 -3.8111
C -0.3581 -0.0889 -1.9439
C -2.3544 0.0120 -3.6083
H 3.0289 -2.0726 -0.4330
H -1.0923 0.9314 1.2418
C 2.4381 -1.3621 1.4594
C 1.3790 -0.5909 1.8677
C -0.8715 0.0142 -3.3326
C 1.1807 -0.2150 3.2641
H -3.0090 -0.0408 -2.7511
H -2.7004 -0.5188 -4.4818
O 0.0771 0.5394 3.4336
H -1.0678 1.5215 4.7671
H -1.3682 1.5892 -4.8225
C -0.1570 0.9339 4.7882
N 2.3702 -1.5476 0.1101
C 1.2607 -0.8967 -0.3896
H -0.2593 -0.4917 -4.0665
H 3.2292 -1.7834 2.0541
O 1.9086 -0.5312 4.1769
SMILES: COC(=O)c1c[nH]c2cc(C3CC3)ccc12